Bond lengths and angles, calculated (gas phase, atoms numbered as in the SMILES, hydrogens last):

O=C1CC[C@H]1[SiH3]:

bond	length (Å)
O1=C2	1.198
C2-C3	1.527
C3-C4	1.551
C4-C5	1.562
C5-Si6	1.875
C5-C2	1.524

angle	value (degrees)
O1-C2-C3	133.8
O1-C2-C5	133.5
C3-C2-C5	92.7
C2-C3-C4	87.9
C3-C4-C5	90.3
C4-C5-Si6	113.6
C4-C5-C2	87.6
Si6-C5-C2	112.9

O=C1CC[C@H]1c1ccc(C(F)(F)F)cc1:

bond	length (Å)
O1=C2	1.197
C2-C3	1.525
C3-C4	1.551
C4-C5	1.554
C5-C6	1.497
C6:C7	1.394
C7:C8	1.389
C8:C9	1.390
C9-C10	1.498
C10-F11	1.342
C10-F12	1.337
C10-F13	1.338
C9:C14	1.390
C14:C15	1.388
C5-C2	1.539
C15:C6	1.396

angle	value (degrees)
O1-C2-C3	134.2
O1-C2-C5	133.6
C3-C2-C5	92.0
C2-C3-C4	87.5
C3-C4-C5	90.4
C4-C5-C6	120.8
C4-C5-C2	87.0
C6-C5-C2	119.4
C5-C6-C7	120.6
C5-C6-C15	120.2
C7-C6-C15	119.1
C6-C7-C8	120.7
C7-C8-C9	119.6
C8-C9-C10	119.8

O=C1CC[C@H]1c1ccco1:

bond	length (Å)
O1=C2	1.197
C2-C3	1.525
C3-C4	1.551
C4-C5	1.560
C5-C6	1.476
C6:C7	1.357
C7:C8	1.434
C8:C9	1.353
C9:O10	1.362
C5-C2	1.535
O10:C6	1.365

angle	value (degrees)
O1-C2-C3	134.1
O1-C2-C5	133.3
C3-C2-C5	92.2
C2-C3-C4	87.4
C3-C4-C5	90.3
C4-C5-C6	119.9
C4-C5-C2	86.7
C6-C5-C2	117.2
C5-C6-C7	133.1
C5-C6-O10	116.5
C7-C6-O10	110.4
C6-C7-C8	106.2
C7-C8-C9	106.1
C8-C9-O10	110.6